Calculated heats of reaction (gas phase, 298.15 K, machine-learned potential, ±3 kJ/mol)

reaction: type | reaction enthalpy (kJ/mol)
- CN(C)CC=CCOS(C)(=O)=O + hydrogen chloride, Cl → CN(C)CCC(Cl)COS(C)(=O)=O: addition of hydrogen chloride to the C=C bond | -62.7
- CN(C)CC=CCOS(C)(=O)=O + water, O → CN(C)CC(O)CCOS(C)(=O)=O: addition of water to the C=C bond | -62.0
- CN(C)CC=CCOS(C)(=O)=O + hydrogen chloride, Cl → CN(C)CC(Cl)CCOS(C)(=O)=O: addition of hydrogen chloride to the C=C bond | -63.9
- CN(C)CC=CCOS(C)(=O)=O + water, O → CN(C)CC=CCO + CS(=O)(=O)O: hydrolysis of the sulfonate or sulfate | 16.3
- CN(C)CC=CCOS(C)(=O)=O + 1,3-butadiene, C=CC=C → CN(C)CC1CC=CCC1COS(C)(=O)=O: Diels-Alder reaction with 1,3-butadiene | -167.3
- CN(C)CC=CCOS(C)(=O)=O + hydrogen bromide, Br → CN(C)CCC(Br)COS(C)(=O)=O: addition of hydrogen bromide to the C=C bond | -74.2
- CN(C)CC=CCOS(C)(=O)=O + water, O → CN(C)CCC(O)COS(C)(=O)=O: addition of water to the C=C bond | -53.4
- CN(C)CC=CCOS(C)(=O)=O + hydrogen, [H][H] → CN(C)CCCCOS(C)(=O)=O: hydrogenation of the C=C bond | -122.4